## Geometry and vibrations, calculated (gas phase, Å, at the energy minimum)

### OC[C@H]1C[C@@H]2CCS[C@]2(Sc2ccc(Cl)[nH]2)C1, C12H16ClNOS2

33
C12H16ClNOS2
C -0.5578 -1.7768 1.5104
H 0.7895 0.5278 2.4262
H -2.3810 -1.4531 -1.7145
S 1.7988 -0.7701 0.6119
C 2.7217 1.0665 -2.6800
H -2.3686 -1.3154 2.5978
H 2.3060 -0.9649 -2.2685
C -2.0396 0.0158 0.9097
N 2.4696 -0.0334 -1.9241
S -0.1065 -2.1228 -1.2630
C -0.9465 0.1031 3.2216
H -1.0839 -2.6794 1.2050
H -1.3105 -1.1595 -3.0912
C 0.0283 -1.0963 0.2482
H -1.7365 0.7158 3.6555
H -1.9774 0.9716 -1.6522
C -1.5458 -0.7728 2.1259
H 2.2253 2.3395 0.3019
H -0.2465 1.0501 0.3441
H -0.5534 -0.5420 4.0150
C 2.2157 0.3652 -0.6297
Cl 3.0374 0.9163 -4.3500
H 0.2232 -2.0817 2.2117
C -1.3973 -1.0900 -2.0091
C -1.1246 0.3118 -1.4818
O 0.0423 1.0200 2.7871
H 2.8577 3.1949 -2.2125
C -0.8148 0.1876 0.0045
H -2.8079 -0.5641 0.3907
C 2.3460 1.7374 -0.5821
C 2.6721 2.1875 -1.8872
H -2.4726 0.9788 1.1804
H -0.2626 0.7325 -2.0017

Harmonic vibrations (cm^-1): 31, 35, 60, 77, 112, 136, 163, 172, 197, 212, 254, 261, 297, 314, 344, 380, 403, 422, 439, 470, 480, 510, 513, 562, 579, 624, 650, 663, 705, 737, 770, 784, 814, 862, 867, 895, 921, 938, 952, 966, 975, 978, 998, 1012, 1046, 1055, 1069, 1090, 1107, 1129, 1133, 1156, 1202, 1206, 1216, 1239, 1246, 1267, 1285, 1295, 1316, 1328, 1342, 1355, 1366, 1375, 1400, 1410, 1437, 1444, 1463, 1482, 1488, 1494, 1501, 1512, 1574, 3002, 3028, 3037, 3044, 3049, 3062, 3086, 3092, 3094, 3102, 3113, 3124, 3253, 3274, 3633, 3725
Zero-point energy: 167.7 kcal/mol
Entropy at 298.15 K (vibrations below 60 cm^-1 counted as 60): 537.4 J/(mol K)
Rotational constants (GHz): 0.647, 0.244, 0.214

### CC(=O)CCC(=O)C[C@H](O)CO, C8H14O4

26
C8H14O4
C 1.6223 -3.2820 -1.9434
O 0.4348 -1.2185 -1.8681
C -0.8216 1.0753 0.3375
H 2.0215 -2.9015 -2.8778
H -1.6741 1.1534 1.0189
C -0.8429 3.5793 0.1389
H 2.4345 -3.5401 -1.2645
C 0.7245 -2.2556 -1.3101
H -0.1862 4.4514 0.0893
H 1.0562 -4.1950 -2.1310
H 0.7882 2.2979 -0.3749
C 0.1929 -2.5710 0.0709
H 1.0474 -2.6535 0.7453
H -1.3449 3.7038 1.9829
H -0.2885 -3.5505 0.0502
O -1.8204 3.7423 1.1481
C 0.0046 2.3489 0.3886
H -1.3736 3.4891 -0.8076
O 1.0995 -0.1189 1.1059
H -1.2302 0.9273 -0.6648
H -1.1472 -1.7466 1.5398
H -1.6045 -1.3864 -0.1222
H 1.1250 1.7622 1.8353
O 0.5831 2.5419 1.6712
C -0.7566 -1.4910 0.5520
C -0.0437 -0.1623 0.6898

Harmonic vibrations (cm^-1): 22, 33, 47, 89, 96, 106, 124, 172, 238, 244, 286, 319, 352, 411, 436, 452, 458, 524, 580, 592, 628, 689, 758, 821, 859, 882, 923, 945, 952, 987, 1026, 1062, 1071, 1101, 1123, 1149, 1185, 1208, 1212, 1239, 1264, 1284, 1347, 1376, 1382, 1401, 1405, 1410, 1429, 1440, 1449, 1464, 1468, 1474, 1487, 1508, 1752, 1770, 3016, 3036, 3037, 3045, 3050, 3055, 3085, 3093, 3107, 3116, 3118, 3167, 3770, 3812
Zero-point energy: 137.3 kcal/mol
Entropy at 298.15 K (vibrations below 60 cm^-1 counted as 60): 490.5 J/(mol K)
Rotational constants (GHz): 2.163, 0.397, 0.387

### OC[C@H]1C[C@@H]1c1ccc(Cl)cc1, C10H11ClO

23
C10H11ClO
H 0.4243 0.1496 -4.0428
C -0.7987 -0.4762 0.3913
H 3.5586 0.2120 -1.1387
H 0.2684 0.6572 1.9571
C 2.5090 0.1122 -1.3721
C -0.4932 -1.3796 1.5628
H -1.2309 -0.2372 -2.2457
H -2.7029 -0.0527 2.2767
H 1.9205 -0.1780 0.6539
O -2.1624 1.9479 2.1133
C 1.5751 -0.1071 -0.3690
H -1.2862 -2.0238 1.9140
C 0.2152 -0.2358 -0.6622
C 2.0827 0.2027 -2.6905
C -0.6380 0.0914 1.7833
C -0.1827 -0.1382 -1.9956
H 0.4972 -1.8075 1.6032
C 0.7396 0.0789 -3.0125
Cl 3.2442 0.4690 -3.9469
H -1.8172 -0.5245 0.0252
H -2.1627 1.9931 1.1547
H -1.7032 0.6332 3.5591
C -1.8567 0.6135 2.4813

Harmonic vibrations (cm^-1): 40, 59, 103, 127, 158, 230, 274, 299, 318, 373, 410, 415, 452, 487, 532, 640, 662, 725, 787, 800, 837, 842, 891, 945, 962, 972, 979, 994, 1033, 1061, 1076, 1110, 1116, 1122, 1129, 1177, 1201, 1210, 1231, 1252, 1305, 1329, 1341, 1375, 1412, 1438, 1460, 1506, 1517, 1538, 1619, 1650, 2997, 3097, 3141, 3147, 3163, 3179, 3181, 3211, 3212, 3234, 3832
Zero-point energy: 117.1 kcal/mol
Entropy at 298.15 K (vibrations below 60 cm^-1 counted as 60): 441.3 J/(mol K)
Rotational constants (GHz): 2.326, 0.319, 0.312

### C=C/C=C\Cc1ccc(OC)cc1, C12H14O

27
C12H14O
C -1.7151 0.5896 -0.7312
H 2.6351 0.9998 0.7196
C 3.2226 -0.1226 -0.9331
O -3.7534 1.2766 0.1798
H -4.1072 2.1685 2.0189
C -0.4383 0.0757 -0.6071
H -4.7834 0.5334 1.8212
H -2.1153 0.8757 -1.6934
H -5.4976 1.9043 0.9446
C 3.9124 -1.3915 -2.9173
C -2.0222 0.4034 1.6517
H 3.8476 -2.2597 -3.5559
C 0.0764 -0.2921 0.6413
H 3.9164 0.6562 -1.2305
H 0.1781 -0.0364 -1.4902
C 2.5002 0.0683 0.1819
C 1.4721 -0.8608 0.7545
H 1.5148 -1.8321 0.2617
H 1.6936 -1.0345 1.8093
C -2.5153 0.7575 0.4019
H -0.3545 -0.3913 2.7333
C -4.5717 1.4766 1.3142
H 2.4823 -2.0814 -1.5594
C 3.1654 -1.2800 -1.8111
H 4.6045 -0.6107 -3.2038
C -0.7302 -0.1174 1.7557
H -2.6172 0.5248 2.5433

Harmonic vibrations (cm^-1): 20, 22, 78, 110, 128, 158, 196, 247, 266, 326, 345, 352, 422, 428, 459, 519, 556, 608, 645, 658, 722, 761, 812, 822, 839, 860, 914, 924, 937, 950, 980, 985, 1027, 1031, 1033, 1084, 1125, 1157, 1183, 1196, 1213, 1223, 1227, 1278, 1286, 1309, 1330, 1338, 1359, 1400, 1453, 1476, 1480, 1489, 1506, 1518, 1554, 1630, 1640, 1665, 1700, 3020, 3044, 3087, 3090, 3143, 3147, 3156, 3165, 3173, 3174, 3174, 3204, 3219, 3242
Zero-point energy: 143.0 kcal/mol
Entropy at 298.15 K (vibrations below 60 cm^-1 counted as 60): 467.1 J/(mol K)
Rotational constants (GHz): 2.360, 0.313, 0.288

### COC(=O)[C@H]1CCOCC[C@H](Cc2ccncc2)C1, C15H21NO3

40
C15H21NO3
C -0.9141 -1.0065 -1.1166
H 2.0358 -1.4294 -0.1532
C 1.4848 -0.5593 -0.5020
C -4.2966 0.3557 -0.1011
H -2.3929 1.2300 -0.5639
H -2.7626 -3.0358 -0.7922
H 0.1896 -2.5726 0.8871
C -2.9607 0.3122 -0.4754
H -0.6771 -2.0196 -1.4520
H 2.4310 2.8925 -3.8905
H -1.1768 -1.6397 1.4801
N -5.0708 -0.7268 0.0295
O 2.0565 -1.2331 2.2299
H -4.7733 1.3059 0.1030
C 2.2663 0.7121 -0.1014
C 0.6546 -1.2083 2.4590
C -0.1207 -1.5720 1.2043
H 0.7813 2.7337 -3.2246
C 2.1849 1.0833 1.3761
H 1.8952 3.9229 -2.5333
C 1.8232 2.9417 -2.9947
H 0.4382 -1.9388 3.2409
H 1.4800 -0.6035 -1.5942
O 2.3497 1.9396 -2.1175
H 2.7732 1.9885 1.5462
H -5.1295 -2.7745 -0.1192
H 3.7545 -0.1855 2.1330
O 0.7974 2.5609 -0.6231
H 1.1584 1.3535 1.6219
H 3.3079 0.5659 -0.3916
C 1.7200 1.8471 -0.9345
H 0.3431 -0.2289 2.8323
C 2.7026 0.0212 2.3319
C -3.1652 -2.0495 -0.6029
C -4.4955 -1.9032 -0.2242
H -0.7305 -0.3370 -1.9605
H 2.6251 0.4004 3.3575
C -2.3638 -0.9209 -0.7358
H -0.2608 0.3898 0.3471
C 0.0373 -0.6123 0.0244

Harmonic vibrations (cm^-1): 24, 28, 38, 54, 76, 86, 136, 158, 169, 190, 212, 220, 235, 272, 309, 318, 340, 358, 382, 386, 406, 436, 497, 510, 546, 568, 602, 678, 710, 754, 774, 794, 813, 836, 845, 865, 869, 891, 898, 927, 946, 978, 982, 1001, 1005, 1008, 1025, 1048, 1073, 1084, 1092, 1109, 1120, 1133, 1155, 1169, 1185, 1202, 1210, 1228, 1232, 1238, 1246, 1248, 1272, 1292, 1303, 1307, 1315, 1340, 1353, 1358, 1368, 1384, 1402, 1406, 1414, 1423, 1430, 1446, 1478, 1480, 1489, 1491, 1496, 1501, 1508, 1508, 1521, 1531, 1609, 1648, 1780, 2996, 3015, 3022, 3022, 3033, 3039, 3046, 3064, 3065, 3066, 3071, 3074, 3081, 3107, 3115, 3146, 3167, 3168, 3180, 3183, 3187
Zero-point energy: 216.8 kcal/mol
Entropy at 298.15 K (vibrations below 60 cm^-1 counted as 60): 568.6 J/(mol K)
Rotational constants (GHz): 0.502, 0.242, 0.186

### C=Cc1c[nH]c2cc(Cl)ccc12, C10H8ClN

20
C10H8ClN
H -2.3955 -2.4113 0.6679
C -1.4620 -1.9653 0.3598
C -0.1025 2.5844 0.2880
H -1.6407 3.8337 0.9850
Cl -0.7042 -4.5053 -0.1693
C 0.4809 1.2997 -0.0553
H 2.4862 1.9331 -0.7459
C 0.7873 -2.2957 -0.5183
N 2.0415 -0.1537 -0.7837
C -0.0584 -0.0390 0.0171
H -2.0855 0.0228 0.7858
C -1.2797 -0.5954 0.4230
C 0.9495 -0.9136 -0.4463
H -2.0419 2.0378 0.9605
C 1.7562 1.1672 -0.5467
H 2.9102 -0.5073 -1.1349
C -0.4326 -2.7940 -0.1071
H 0.5534 3.4331 0.1251
C -1.3280 2.8232 0.7699
H 1.5660 -2.9542 -0.8744

Harmonic vibrations (cm^-1): 28, 92, 160, 204, 247, 252, 320, 358, 405, 407, 423, 497, 587, 594, 612, 626, 695, 749, 764, 801, 810, 826, 858, 896, 924, 956, 1014, 1016, 1092, 1116, 1119, 1172, 1238, 1266, 1298, 1334, 1355, 1369, 1440, 1459, 1490, 1520, 1577, 1610, 1665, 1690, 3145, 3173, 3206, 3209, 3228, 3254, 3264, 3693
Zero-point energy: 95.9 kcal/mol
Entropy at 298.15 K (vibrations below 60 cm^-1 counted as 60): 414.3 J/(mol K)
Rotational constants (GHz): 1.975, 0.479, 0.385